Conformers, calculated (isolated molecules, atoms numbered as in the SMILES, hydrogens last, ±0.1 kcal/mol)

O=C(OC1Cc2ccccc2C1)N1CC[C@H]2NCCC[C@H]2C1

| conformer | shape | energy above the lowest (kcal/mol) |
| --- | --- | --- |
| 1 | O1-C2-O3-C4 -7°; C2-O3-C4-C5 -72°; O1-C2-N13-C14 12°; C15 on C16 axial; C22 on C21 equatorial | 0.00 |
| 2 | O1-C2-O3-C4 -6°; C2-O3-C4-C5 -81°; O1-C2-N13-C14 -173°; C15 on C16 axial; C22 on C21 equatorial | 1.42 |
| 3 | O1-C2-O3-C4 3°; C2-O3-C4-C5 -166°; O1-C2-N13-C14 12°; C15 on C16 axial; C22 on C21 equatorial | 1.52 |
| 4 | O1-C2-O3-C4 -5°; C2-O3-C4-C5 -78°; O1-C2-N13-C14 -171°; C15 on C16 axial; C22 on C21 equatorial | 1.61 |
| 5 | O1-C2-O3-C4 -1°; C2-O3-C4-C5 -76°; O1-C2-N13-C14 -171°; C15 on C16 axial; C22 on C21 equatorial | 1.90 |

O=C(OC1Cc2ccccc2C1)N1CC[C@H]2NCCC[C@@H]2C1

| conformer | shape | energy above the lowest (kcal/mol) |
| --- | --- | --- |
| 1 | O1-C2-O3-C4 -15°; C2-O3-C4-C5 -71°; O1-C2-N13-C14 16°; C15 on C16 equatorial; C22 on C21 equatorial | 0.00 |
| 2 | O1-C2-O3-C4 4°; C2-O3-C4-C5 -170°; O1-C2-N13-C14 -5°; C15 on C16 equatorial; C22 on C21 equatorial | 1.09 |
| 3 | O1-C2-O3-C4 -4°; C2-O3-C4-C5 -78°; O1-C2-N13-C14 173°; C15 on C16 equatorial; C22 on C21 equatorial | 1.09 |
| 4 | O1-C2-O3-C4 -5°; C2-O3-C4-C5 -79°; O1-C2-N13-C14 171°; C15 on C16 equatorial; C22 on C21 equatorial | 1.12 |
| 5 | O1-C2-O3-C4 -3°; C2-O3-C4-C5 -76°; O1-C2-N13-C14 -167°; C15 on C16 equatorial; C22 on C21 equatorial | 1.34 |